# Geometry and vibrations, calculated (gas phase, Å, at the energy minimum)

## FC(F)[C@H](Br)Cc1ccco1, C7H7BrF2O

18
FC(F)[C@H](Br)Cc1ccco1
C -0.9860 -0.0053 1.9362
O 0.9873 0.7536 1.2264
H -0.3622 -0.0042 4.1049
C 0.3836 -0.5156 -1.4028
F 0.5326 0.8736 -3.2709
H -0.4280 1.3998 -0.9906
C -0.5485 0.3845 -0.6044
C -0.2621 0.3567 0.8494
F -1.1300 -0.5387 -3.2167
C 0.1759 -0.3854 -2.8963
Br 0.1412 -2.3829 -0.9279
C -0.1311 0.1814 3.0715
C 1.0450 0.6380 2.5826
H -1.9987 -0.3669 1.9277
H 1.4242 -0.2932 -1.1820
H 1.9768 0.9171 3.0373
H -1.5809 0.0842 -0.7695
H 0.7608 -1.0968 -3.4748

Frequencies (harmonic, cm-1): 32, 53, 78, 85, 165, 191, 223, 320, 344, 414, 532, 609, 631, 646, 692, 748, 797, 821, 879, 899, 919, 946, 963, 1029, 1082, 1095, 1116, 1165, 1181, 1189, 1246, 1255, 1291, 1316, 1379, 1402, 1416, 1427, 1473, 1554, 1654, 3048, 3118, 3124, 3134, 3259, 3270, 3294
Zero-point energy: 344.0 kJ/mol
Entropy at 298.15 K (vibrations below 60 cm^-1 counted as 60): 436.7 J/(mol K)
Rotational constants (GHz): 1.163, 0.527, 0.415

## FC(F)C[C@H](Br)Oc1ccccc1, C9H9BrF2O

22
FC(F)C[C@H](Br)Oc1ccccc1
H 0.2042 -0.0676 -1.8113
H 2.9492 -1.1304 -0.9747
O 0.8339 -0.1616 0.1391
H -0.7893 1.6729 -1.0893
C -1.6199 0.8463 2.5963
F 0.2604 -2.6551 -2.0604
H -2.7033 2.7379 0.0092
C 1.1100 -0.0708 -1.2098
C 2.0408 -1.2032 -1.5701
H 2.3041 -1.1463 -2.6243
C -2.1040 2.0314 0.5656
F 2.2331 -3.5307 -1.6979
C 1.3916 -2.5399 -1.3099
H 0.0832 -0.4747 2.5132
C -0.5403 0.2306 1.9833
Br 2.0060 1.6332 -1.6583
H -1.8466 0.6179 3.6277
C -0.2513 0.5169 0.6526
H -3.2507 2.2289 2.3671
H 1.1199 -2.7063 -0.2704
C -2.4091 1.7503 1.8889
C -1.0220 1.4202 -0.0668

Frequencies (harmonic, cm-1): 31, 51, 56, 88, 118, 146, 216, 228, 294, 307, 419, 461, 464, 496, 516, 572, 617, 623, 699, 702, 764, 812, 833, 898, 906, 980, 994, 1000, 1019, 1049, 1101, 1112, 1133, 1147, 1154, 1172, 1199, 1224, 1261, 1282, 1330, 1332, 1361, 1398, 1418, 1439, 1472, 1494, 1533, 1642, 1652, 3086, 3112, 3124, 3150, 3189, 3196, 3207, 3215, 3223
Zero-point energy: 434.9 kJ/mol
Entropy at 298.15 K (vibrations below 60 cm^-1 counted as 60): 470.8 J/(mol K)
Rotational constants (GHz): 0.679, 0.385, 0.273

## FC[C@H](Br)C(F)F, C3H4BrF3

11
FC[C@H](Br)C(F)F
Br -0.8066 1.2708 -1.7273
H 1.5966 -0.3858 0.7552
H -2.1348 -0.1100 0.4851
F -0.7264 -0.9607 1.6497
F 1.2974 -0.9454 -1.1259
C -0.1634 0.5635 -0.0490
C 1.2449 0.0297 -0.1887
H -1.1173 -1.3540 -0.2882
C -1.1287 -0.5114 0.3997
H -0.1514 1.3898 0.6566
F 2.0898 1.0136 -0.5672

Frequencies (harmonic, cm-1): 75, 121, 158, 184, 238, 327, 476, 548, 624, 733, 941, 1023, 1054, 1122, 1151, 1188, 1217, 1264, 1355, 1405, 1419, 1424, 1520, 3089, 3102, 3128, 3156
Zero-point energy: 191.6 kJ/mol
Entropy at 298.15 K (vibrations below 60 cm^-1 counted as 60): 369.4 J/(mol K)
Rotational constants (GHz): 1.974, 1.325, 0.932